Reaction enthalpies from bond strengths (calculated, isolated molecules, 298.15 K, bond dissociation enthalpies in kcal/mol, ±0.5 kcal/mol)

CC#CC1C=CNC=C1 + hydrogen peroxide (OO) -> CC#CO + OC1C=CNC=C1: ΔH -47.8 kcal/mol
  broken: C-C in CC#CC1C=CNC=C1 93.9, O-O in hydrogen peroxide (OO) 50.1
  formed: C-O in CC#CO 120.5, C-O in OC1C=CNC=C1 71.3